# Bond dissociation enthalpies, computed (gas phase, 298.15 K, ±2 kJ/mol)

## CC(=O)NCNc1cccc([N+](=O)[O-])c1

| bond | radicals formed | bond dissociation enthalpy (kJ/mol) |
| --- | --- | --- |
| C-H | CC(=O)NCNc1cc[c]c([N+](=O)[O-])c1 + hydrogen atom, [H] | 483.1 |
| C-H | CC(=O)NCNc1[c]c([N+](=O)[O-])ccc1 + hydrogen atom, [H] | 473.2 |
| C-H | CC(=O)NCNc1c[c]cc([N+](=O)[O-])c1 + hydrogen atom, [H] | 473.2 |
| C-H | CC(=O)NCNc1[c]ccc([N+](=O)[O-])c1 + hydrogen atom, [H] | 469.1 |
| N-H | CC(=O)[N]CNc1cccc([N+](=O)[O-])c1 + hydrogen atom, [H] | 453.4 |
| C-N | CC(=O)NC[NH] + O=[N+]([O-])c1c[c]ccc1 | 432.2 |
| C-H | [CH2]C(=O)NCNc1cccc([N+](=O)[O-])c1 + hydrogen atom, [H] | 411.8 |
| C-N | acetyl radical, C[C]=O + [NH]CNc1cccc([N+](=O)[O-])c1 | 408.0 |
| C-H | CC(=O)N[CH]Nc1cccc([N+](=O)[O-])c1 + hydrogen atom, [H] | 394.0 |
| N-H | CC(=O)NC[N]c1cccc([N+](=O)[O-])c1 + hydrogen atom, [H] | 384.8 |
| C-N | CC([NH])=O + [CH2]Nc1cccc([N+](=O)[O-])c1 | 377.2 |
| C-C | methyl radical, [CH3] + O=[C]NCNc1cccc([N+](=O)[O-])c1 | 375.4 |
| C-N | CC(=O)NCNc1c[c]ccc1 + O=[N+][O-] | 307.2 |
| C-N | [CH2]NC(C)=O + [NH]c1cccc([N+](=O)[O-])c1 | 301.8 |

## Cc1cc2ccccc2o1

| bond | radicals formed | bond dissociation enthalpy (kJ/mol) |
| --- | --- | --- |
| C-H | Cc1[c]c2ccccc2o1 + hydrogen atom, [H] | 502.2 |
| C-H | Cc1cc2ccc[c]c2o1 + hydrogen atom, [H] | 480.6 |
| C-C | methyl radical, [CH3] + [c]1cc2ccccc2o1 | 474.4 |
| C-H | Cc1cc2[c]cccc2o1 + hydrogen atom, [H] | 473.9 |
| C-H | Cc1cc2c[c]ccc2o1 + hydrogen atom, [H] | 473.3 |
| C-H | Cc1cc2cc[c]cc2o1 + hydrogen atom, [H] | 473.0 |
| C-H | [CH2]c1cc2ccccc2o1 + hydrogen atom, [H] | 362.9 |

## CC(=O)Oc1cccc(C=CCCN)c1

| bond | radicals formed | bond dissociation enthalpy (kJ/mol) |
| --- | --- | --- |
| C-C | CC(=O)Oc1c[c]ccc1 + [CH]=CCCN | 489.9 |
| C-H | CC(=O)Oc1[c]ccc(C=CCCN)c1 + hydrogen atom, [H] | 477.3 |
| C-H | CC(=O)Oc1c[c]cc(C=CCCN)c1 + hydrogen atom, [H] | 473.0 |
| C-H | CC(=O)Oc1cc[c]c(C=CCCN)c1 + hydrogen atom, [H] | 471.6 |
| C-H | CC(=O)Oc1[c]c(C=CCCN)ccc1 + hydrogen atom, [H] | 467.6 |
| C-H | CC(=O)Oc1cccc(C=[C]CCN)c1 + hydrogen atom, [H] | 452.2 |
| C-H | CC(=O)Oc1cccc([C]=CCCN)c1 + hydrogen atom, [H] | 434.6 |
| C-C | [CH]=Cc1cccc(OC(C)=O)c1 + [CH2]CN | 426.8 |
| N-H | CC(=O)Oc1cccc(C=CCC[NH])c1 + hydrogen atom, [H] | 422.1 |
| C-O | CC([O])=O + NCCC=Cc1c[c]ccc1 | 417.9 |
| C-H | [CH2]C(=O)Oc1cccc(C=CCCN)c1 + hydrogen atom, [H] | 412.5 |
| C-C | methyl radical, [CH3] + NCCC=Cc1cccc(O[C]=O)c1 | 389.4 |
| C-H | CC(=O)Oc1cccc(C=CC[CH]N)c1 + hydrogen atom, [H] | 383.9 |
| C-N | [CH2]CC=Cc1cccc(OC(C)=O)c1 + amino radical, [NH2] | 361.8 |
| C-H | CC(=O)Oc1cccc(C=C[CH]CN)c1 + hydrogen atom, [H] | 345.2 |
| C-O | acetyl radical, C[C]=O + NCCC=Cc1cccc([O])c1 | 318.3 |
| C-C | [CH2]C=Cc1cccc(OC(C)=O)c1 + [CH2]N | 267.7 |

## CSCC(=S)OCN

| bond | radicals formed | bond dissociation enthalpy (kJ/mol) |
| --- | --- | --- |
| N-H | CSCC(=S)OC[NH] + hydrogen atom, [H] | 439.4 |
| C-H | CSCC(=S)O[CH]N + hydrogen atom, [H] | 408.9 |
| C-O | CSC[C]=S + NC[O] | 404.7 |
| C-H | [CH2]SCC(=S)OCN + hydrogen atom, [H] | 397.0 |
| C-N | [CH2]OC(=S)CSC + amino radical, [NH2] | 386.0 |
| C-H | CS[CH]C(=S)OCN + hydrogen atom, [H] | 354.4 |
| C-C | [CH2]SC + NCO[C]=S | 337.2 |
| C-S | methyl radical, [CH3] + NCOC(=S)C[S] | 313.9 |
| C-S | C[S] + [CH2]C(=S)OCN | 262.1 |
| C-O | CSCC([O])=S + [CH2]N | 249.5 |

## C[SiH2][Si](C)(C)C

| bond | radicals formed | bond dissociation enthalpy (kJ/mol) |
| --- | --- | --- |
| C-H | [CH2][Si](C)(C)[SiH2]C + hydrogen atom, [H] | 419.0 |
| C-H | [CH2][SiH2][Si](C)(C)C + hydrogen atom, [H] | 418.8 |
| Si-H | C[SiH][Si](C)(C)C + hydrogen atom, [H] | 373.8 |
| C-Si | C[SiH2][Si](C)C + methyl radical, [CH3] | 370.2 |
| C-Si | methyl radical, [CH3] + C[Si](C)(C)[SiH2] | 353.7 |
| Si-Si | C[SiH2] + C[Si](C)C | 330.8 |

## O=C(O)C(Br)c1ccccc1

| bond | radicals formed | bond dissociation enthalpy (kJ/mol) |
| --- | --- | --- |
| C-H | O=C(O)C(Br)c1c[c]ccc1 + hydrogen atom, [H] | 472.9 |
| C-H | O=C(O)C(Br)c1cc[c]cc1 + hydrogen atom, [H] | 472.6 |
| C-H | O=C(O)C(Br)c1[c]cccc1 + hydrogen atom, [H] | 472.5 |
| O-H | [O]C(=O)C(Br)c1ccccc1 + hydrogen atom, [H] | 457.8 |
| C-O | O=[C]C(Br)c1ccccc1 + hydroxyl radical, [OH] | 447.6 |
| C-C | O=C(O)[CH]Br + phenyl radical, [c]1ccccc1 | 396.4 |
| C-H | O=C(O)[C](Br)c1ccccc1 + hydrogen atom, [H] | 362.8 |
| C-C | O=[C]O + Br[CH]c1ccccc1 | 316.1 |
| C-Br | O=C(O)[CH]c1ccccc1 + bromine atom, [Br] | 210.3 |